Calculated geometry (gas phase, Å, at the energy minimum):

27
C10H15NO
H 0.9899 0.8721 1.4660
H 1.1459 2.4964 -2.5196
C 0.1450 -1.1204 1.1854
N -0.1625 3.3721 0.1975
H 1.0020 0.8052 -0.8121
H -2.0043 -1.3036 0.9407
H -0.1918 3.5680 -2.9577
C -0.6296 0.2618 -2.0112
H -1.5040 -0.5900 2.4762
H 2.1599 -0.4480 1.6439
H 1.3301 -2.8749 1.6656
H -1.4306 0.3678 0.9981
C 1.1277 -0.1458 1.8316
C 0.4274 -1.2578 -0.3265
C 0.0989 2.7329 -2.3259
C 0.3155 -2.5012 1.8127
H 0.1228 -2.4600 2.8852
C -1.2833 -0.6310 1.4091
H 1.4452 -1.6416 -0.4463
C -0.7819 1.5385 -2.7217
H 0.9759 -0.1257 2.9112
H -0.2553 -1.9980 -0.7493
H -0.3781 -3.2185 1.3717
H -1.3422 -0.5007 -2.3004
C -0.0441 3.1045 -0.9212
O -1.5788 1.6753 -3.6249
C 0.3004 0.0229 -1.0781

Structure: CC(C)(C)C/C=C/C(=O)CC#N

29
C10H16O3
C -0.9261 0.4543 -0.5092
H 1.3947 -2.8195 0.0475
H 2.8849 -0.7440 0.0365
H -0.1524 -2.7920 -0.7987
C 1.0638 -1.0180 -1.0956
H 0.1777 1.0273 3.7042
H 1.5359 0.2343 0.6182
C -0.1165 -0.1611 -1.6008
H 1.1356 -2.1974 -2.9162
O -1.9830 3.5830 0.8396
H -1.4389 -0.2299 0.1573
C -1.0286 1.7738 -0.3033
H 2.6502 -2.1727 -2.0099
H 2.3826 0.6913 -0.8617
O -1.1891 -0.4680 2.6677
H -2.9194 2.1251 2.5662
H -3.0684 0.7474 1.4473
C -1.8051 2.3837 0.7894
C -1.3148 0.7285 2.6240
O -0.4801 1.5734 3.2551
C -2.3855 1.4770 1.8752
H 2.1631 -0.7600 -2.9502
H -0.7644 -0.8032 -2.2057
H -0.5379 2.4833 -0.9588
C 1.7956 -1.5688 -2.3166
H 0.0758 -1.8355 0.6724
C 0.5598 -2.1800 -0.2418
H 0.2691 0.6240 -2.2552
C 2.0214 -0.1563 -0.2767

Structure: CC(C)(C)C/C=C/C(=O)CC(=O)O